Bonds broken and formed (calculated, gas phase, 298.15 K, bond dissociation enthalpies in kJ/mol, ±2 kJ/mol)

N#CC(CN)Oc1ccccc1 + hydrogen fluoride (F) → NF + CC(C#N)Oc1ccccc1
Broken: N-C in N#CC(CN)Oc1ccccc1 375.4, F-H in hydrogen fluoride (F) 570.3
Formed: N-F in NF 291.8, C-H in CC(C#N)Oc1ccccc1 438.0
ΔH = 945.7 - 729.8 = 215.9 kJ/mol